## Calculated geometry and vibrations of C=C[C@@H](O/C=C\N(C)C)C(C)C, C10H19NO (gas phase, Å, at the energy minimum)

Vibrational wavenumbers, cm⁻¹: 18, 28, 69, 75, 107, 118, 197, 209, 219, 223, 233, 249, 272, 285, 327, 341, 357, 426, 439, 548, 569, 593, 669, 709, 771, 852, 862, 883, 926, 940, 950, 980, 999, 1017, 1031, 1058, 1079, 1082, 1126, 1127, 1148, 1180, 1194, 1220, 1260, 1301, 1305, 1322, 1356, 1373, 1377, 1391, 1405, 1420, 1441, 1448, 1449, 1484, 1492, 1493, 1499, 1501, 1507, 1512, 1520, 1526, 1692, 1732, 2964, 2966, 2978, 3026, 3034, 3042, 3083, 3092, 3109, 3115, 3119, 3125, 3130, 3145, 3158, 3172, 3183, 3204, 3247
Zero-point energy: 173.6 kcal/mol
Entropy at 298.15 K (vibrations below 60 cm^-1 counted as 60): 505.1 J/(mol K)
Rotational constants (GHz): 1.367, 0.537, 0.444

31
C=C[C@@H](O/C=C\N(C)C)C(C)C
H 3.517 -1.371 0.394
C 0.501 -0.591 -3.107
H -3.652 0.721 2.372
H 1.015 1.800 -1.008
C 2.597 -1.152 -0.146
N -2.595 -0.475 0.966
C 1.269 0.309 -2.498
H 2.198 2.067 1.082
H -0.293 -1.098 -2.577
O 0.029 0.097 -0.425
H -3.188 0.948 -0.442
H -0.673 -1.245 1.275
C -1.498 -0.837 1.846
H -1.132 0.027 2.419
H -4.083 -0.999 2.323
H 0.652 -0.834 -4.149
C 1.144 0.710 -1.056
H 3.223 0.774 1.711
C 2.317 0.984 1.143
H 1.769 -1.613 0.392
C -2.321 0.428 -0.062
H -1.182 1.391 -1.529
H 3.238 0.791 -0.781
H 2.059 0.810 -3.048
H -4.609 0.073 1.024
C -1.172 0.698 -0.700
C -3.795 -0.146 1.712
H 1.469 0.581 1.695
H -1.854 -1.590 2.547
C 2.391 0.355 -0.242
H 2.657 -1.613 -1.130